Bonds broken and formed (calculated, isolated molecules, 298.15 K, bond dissociation enthalpies in kJ/mol, ±1.8 kJ/mol)

C=C=CCC=O + Cl → O=CCC=C=CCl + [H][H]; broken C-H in C=C=CCC=O 375, Cl-H in Cl 431; formed C-Cl in O=CCC=C=CCl 292, H-H in [H][H] 435; ΔH 806 - 727 = 79 kJ/mol